Geometry and vibrations (calculated, isolated molecules, Å, at the energy minimum):

CN(C)C/C=C\S(C)(=O)=O, C6H13NO2S

Frequencies (harmonic, cm-1): 41, 68, 83, 140, 202, 232, 255, 260, 272, 307, 341, 384, 403, 415, 438, 488, 552, 607, 699, 758, 817, 875, 959, 983, 989, 995, 1045, 1063, 1073, 1123, 1171, 1179, 1211, 1237, 1303, 1329, 1342, 1367, 1380, 1413, 1442, 1454, 1470, 1476, 1494, 1497, 1507, 1510, 1518, 1670, 2944, 2948, 2954, 3049, 3074, 3080, 3120, 3122, 3130, 3154, 3159, 3169, 3197
Zero-point energy: 121.4 kcal/mol
Entropy at 298.15 K (vibrations below 60 cm^-1 counted as 60): 441.1 J/(mol K)
Rotational constants (GHz): 2.090, 0.746, 0.697

23
C6H13NO2S
H -2.0442 2.1732 0.9316
S -1.9269 -0.1674 1.4258
H 2.1559 -1.9398 -0.6329
C -1.6120 1.2901 0.4814
N 0.8708 -0.2986 -0.6617
H -1.0171 -0.6500 -1.4331
H -0.0483 0.4687 -2.4093
H 0.4717 -2.3086 -1.0336
H 1.5332 -1.5558 -2.2484
H -0.6542 -1.2253 3.0364
C -0.4875 -0.3380 2.4285
C 1.9556 0.6613 -0.7702
C 1.2793 -1.5936 -1.1783
C -0.9556 1.3367 -0.6800
C -0.3083 0.1724 -1.3820
H 0.3618 -0.4638 1.7611
H 1.6436 1.6215 -0.3605
H 2.2712 0.8150 -1.8138
H -0.8801 2.3099 -1.1520
O -1.9946 -1.3064 0.5558
H -0.3908 0.5419 3.0587
O -3.0376 0.1470 2.2768
H 2.8140 0.3096 -0.2002

CN(C)C/C=C/[N+](=O)[O-], C5H10N2O2

Frequencies (harmonic, cm-1): 51, 80, 105, 166, 228, 248, 253, 264, 342, 397, 427, 526, 595, 685, 771, 847, 861, 963, 985, 1005, 1030, 1070, 1104, 1125, 1184, 1208, 1247, 1298, 1319, 1326, 1392, 1410, 1446, 1466, 1487, 1495, 1506, 1510, 1520, 1588, 1713, 2929, 2948, 2953, 3050, 3084, 3089, 3131, 3137, 3193, 3268
Zero-point energy: 98.7 kcal/mol
Entropy at 298.15 K (vibrations below 60 cm^-1 counted as 60): 406.2 J/(mol K)
Rotational constants (GHz): 4.030, 0.718, 0.670

19
C5H10N2O2
N -0.7294 2.7150 -1.7492
C -0.4007 1.4324 -1.1461
H 0.4354 0.9454 -1.6162
C -1.1124 0.9694 -0.1269
H -1.6669 -1.0235 0.2316
H -0.3989 -2.8579 -0.1602
H 1.3438 -2.8141 0.1189
N 0.4067 -0.9541 0.1502
H 0.2310 -2.6069 1.4833
O -0.0270 3.0539 -2.6940
C 1.5108 -0.3305 0.8639
C -0.8571 -0.3509 0.5262
O -1.6589 3.3688 -1.2986
H -0.9446 -0.2307 1.6191
H 2.4508 -0.7569 0.5198
H 1.5288 0.7399 0.6721
H 1.4345 -0.4862 1.9505
H -1.9367 1.5687 0.2377
C 0.3909 -2.3820 0.4178

CN(C)C/C=C/c1ccc(F)cc1, C11H14FN

Frequencies (harmonic, cm-1): 23, 48, 63, 81, 140, 187, 250, 265, 273, 290, 361, 380, 395, 422, 429, 440, 497, 527, 587, 646, 721, 783, 810, 828, 858, 860, 894, 956, 976, 987, 997, 1033, 1054, 1069, 1111, 1120, 1129, 1178, 1180, 1213, 1229, 1268, 1275, 1307, 1313, 1321, 1329, 1358, 1399, 1442, 1446, 1470, 1489, 1492, 1504, 1506, 1518, 1552, 1637, 1656, 1709, 2917, 2932, 2939, 3046, 3076, 3084, 3124, 3134, 3137, 3159, 3181, 3195, 3216, 3217
Zero-point energy: 142.4 kcal/mol
Entropy at 298.15 K (vibrations below 60 cm^-1 counted as 60): 470.3 J/(mol K)
Rotational constants (GHz): 2.885, 0.258, 0.252

27
C11H14FN
C 0.4413 -0.7378 0.0393
H 2.3557 1.7646 -0.2651
H -1.8114 -1.7303 4.0129
C -1.7999 -3.3039 2.5683
H 2.0264 2.9309 -2.8989
N 0.7264 2.5476 -1.2580
H -1.0599 1.4920 -1.5250
C -0.6535 -2.8957 0.5242
H 1.8084 0.7502 -1.6056
H 2.4317 3.7464 -1.3732
H -0.4839 -0.2109 2.5775
H 0.2376 1.1177 1.0233
C -1.3948 -3.7546 1.3276
H -0.3293 -3.2314 -0.4519
H 0.8507 -1.2296 -0.8380
C -0.3935 2.1412 -2.0882
C -1.4845 -2.0370 3.0304
C -0.7446 -1.1948 2.2142
H -0.9494 3.0229 -2.4024
H 1.0565 4.3045 -2.3324
C 1.4642 1.3888 -0.7735
H -0.0633 1.5993 -2.9894
C 1.6075 3.4237 -2.0070
F -2.5162 -4.1217 3.3579
H -1.6562 -4.7511 1.0047
C 0.6570 0.5737 0.1843
C -0.3230 -1.6048 0.9439

COC(=O)/C=C/CB(O)O, C5H9BO4

Frequencies (harmonic, cm-1): 29, 44, 68, 95, 154, 158, 214, 268, 293, 319, 411, 445, 462, 539, 581, 633, 715, 733, 790, 856, 889, 952, 1013, 1029, 1040, 1047, 1077, 1161, 1186, 1214, 1220, 1244, 1327, 1352, 1373, 1446, 1462, 1479, 1496, 1508, 1702, 1780, 3036, 3065, 3098, 3147, 3156, 3180, 3189, 3845, 3854
Zero-point energy: 93.5 kcal/mol
Entropy at 298.15 K (vibrations below 60 cm^-1 counted as 60): 440.4 J/(mol K)
Rotational constants (GHz): 4.075, 0.466, 0.457

19
C5H9BO4
H 3.2925 -1.0499 2.6484
H 3.4872 -2.6200 1.8183
O 0.9431 -0.0049 2.2182
H -2.0585 -0.6975 -0.4677
C 1.2437 -0.4254 1.1277
O -3.2749 1.5137 -2.3733
H 2.0302 -2.2820 2.7957
H -4.1068 1.0395 -2.4381
C -0.2371 1.0001 -0.1920
C -0.9301 1.4791 -1.4193
C 0.6640 0.0131 -0.1578
H 1.0148 -0.4788 -1.0552
O -2.7537 -0.3154 -1.0075
H -0.3607 1.1969 -2.3096
C 2.7822 -1.8600 2.1341
B -2.3804 0.8598 -1.5872
O 2.1715 -1.3788 0.9326
H -1.0098 2.5664 -1.4251
H -0.5171 1.4440 0.7579